## Bond dissociation enthalpies (computed, gas phase, 298.15 K, some bonds left out, ±0.5 kcal/mol)

### CCc1cc(C(C)C)n[nH]1

bond: radicals formed; bond dissociation enthalpy (kcal/mol)
C-H: CCc1[c]c(C(C)C)n[nH]1 + hydrogen atom, [H]; 119.7
C-C: ethyl radical, [CH2]C + CC(C)c1c[c][nH]n1; 109.3
C-C: CCc1c[c]n[nH]1 + isopropyl radical, C[CH]C; 106.7
N-H: CCC1=CC(C(C)C)=N[N]1 + hydrogen atom, [H]; 101.8
C-H: [CH2]C(C)c1cc(CC)[nH]n1 + hydrogen atom, [H]; 101.8
C-H: [CH2]Cc1cc(C(C)C)n[nH]1 + hydrogen atom, [H]; 101.3
C-H: CCc1cc([C](C)C)n[nH]1 + hydrogen atom, [H]; 87.2
C-H: C[CH]c1cc(C(C)C)n[nH]1 + hydrogen atom, [H]; 87.1
C-C: C[CH]c1cc(CC)[nH]n1 + methyl radical, [CH3]; 78.7
C-C: methyl radical, [CH3] + [CH2]c1cc(C(C)C)n[nH]1; 77.2

### COC(=O)c1ccc(Cl)c(CO)c1

C-H: COC(=O)c1c[c]c(Cl)c(CO)c1 + hydrogen atom, [H]; 114.7
C-H: COC(=O)c1[c]cc(Cl)c(CO)c1 + hydrogen atom, [H]; 114.2
C-H: COC(=O)c1[c]c(CO)c(Cl)cc1 + hydrogen atom, [H]; 113.9
C-C: CO[C]=O + OCc1c[c]ccc1Cl; 108.2
O-H: COC(=O)c1ccc(Cl)c(C[O])c1 + hydrogen atom, [H]; 105.0
C-C: COC(=O)c1c[c]c(Cl)cc1 + [CH2]O; 101.5
C-O: methoxy radical, C[O] + O=[C]c1ccc(Cl)c(CO)c1; 100.8
C-Cl: COC(=O)c1cc[c]c(CO)c1 + chlorine atom, [Cl]; 97.4
C-O: methyl radical, [CH3] + [O]C(=O)c1ccc(Cl)c(CO)c1; 87.9
C-H: COC(=O)c1ccc(Cl)c([CH]O)c1 + hydrogen atom, [H]; 83.1
C-O: [CH2]c1cc(C(=O)OC)ccc1Cl + hydroxyl radical, [OH]; 81.7

### C=CC1C(=O)NC1CC

C-H: [CH]=CC1C(=O)NC1CC + hydrogen atom, [H]; 112.1
N-H: C=CC1C(=O)[N]C1CC + hydrogen atom, [H]; 108.4
C-H: C=[C]C1C(=O)NC1CC + hydrogen atom, [H]; 107.3
C-H: [CH2]CC1NC(=O)C1C=C + hydrogen atom, [H]; 101.6
C-C: vinyl radical, [CH]=C + CCC1[CH]C(=O)N1; 101.4
C-H: C=CC1C(=O)NC1[CH]C + hydrogen atom, [H]; 98.4
C-H: C=CC1[C](CC)NC1=O + hydrogen atom, [H]; 97.3
C-C: [CH2]C1NC(=O)C1C=C + methyl radical, [CH3]; 89.4
C-C: C=CC1[CH]NC1=O + ethyl radical, [CH2]C; 89.4
C-H: C=C[C]1C(=O)NC1CC + hydrogen atom, [H]; 85.0